## Conformers of C[P@](CS(C)(=O)=O)n1nnnc1S(C)(=O)=O (computed, gas phase, atoms numbered as in the SMILES, hydrogens last, machine-learned potential, ±0.1 kcal/mol)

| conformer | shape | energy above the lowest (kcal/mol) |
| --- | --- | --- |
| 1 | C1-P2-C3-S4 94°; P2-C3-S4-C5 74°; C1-P2-N8-N9 16°; N11-C12-S13-C14 9° | 0.00 |
| 2 | C1-P2-C3-S4 -155°; P2-C3-S4-C5 -46°; C1-P2-N8-N9 -137°; N11-C12-S13-C14 -46° | 1.61 |
| 3 | C1-P2-C3-S4 93°; P2-C3-S4-C5 76°; C1-P2-N8-N9 8°; N11-C12-S13-C14 -98° | 1.95 |